Calculated isomers (isolated molecules, 298.15 K, ±0.2 kcal/mol)

C13H23ClFN

{"isomer": "CC[C@]1(CN)C[C@]2(F)[C@@H](Cl)C[C@@]12C(C)(C)C", "delta_h_relative_to_the_lowest_isomer_listed_kcal_per_mol": 70.1}
{"isomer": "CC[C@]1(CN)C[C@@]2(F)[C@H](Cl)C[C@]12C(C)(C)C", "delta_h_relative_to_the_lowest_isomer_listed_kcal_per_mol": 71.3}
{"isomer": "CC[C@]1(CN)C[C@]2(F)[C@H](Cl)C[C@]12C(C)(C)C", "delta_h_relative_to_the_lowest_isomer_listed_kcal_per_mol": 0.0}
{"isomer": "CC[C@]1(CN)C[C@@]2(F)[C@H](Cl)C[C@@]12C(C)(C)C", "delta_h_relative_to_the_lowest_isomer_listed_kcal_per_mol": 5.1}

C6H12NO2P

{"isomer": "COC(=O)/C=N/CP(C)C", "delta_h_relative_to_the_lowest_isomer_listed_kcal_per_mol": 0.0}
{"isomer": "COC(=O)/C=N\\CP(C)C", "delta_h_relative_to_the_lowest_isomer_listed_kcal_per_mol": 1.7}